**Tautomers, computed (gas phase, 298.15 K, ±0.5 kcal/mol)**

tautomer A          tautomer B          ΔH (A to B) (kcal/mol)  ΔG (A to B) (kcal/mol)
NC(=O)C(N)C(=O)OCF  NC(=O)C(N)=C(O)OCF  7.5                     8.1
NC(=O)C(N)C(=O)OCF  N=C(O)C(=N)C(O)OCF  31.8                    32.2
NC(=O)C(N)C(=O)OCF  N=C(O)C(N)C(=O)OCF  12.6                    13.0
NC(=O)C(N)C(=O)OCF  N=C(C(N)=O)C(O)OCF  15.7                    16.1